Conformers, computed (isolated molecules, atoms numbered as in the SMILES, hydrogens last, ±0.004 eV):

**C[C@@]12CC[C@H](OCCOC(F)(F)F)[C@@H]1C2**

conformer  shape                                                                                        energy above the lowest (eV)
1          C4-C5-O6-C7 176°; C5-O6-C7-C8 177°; O6-C7-C8-O9 -73°; C7-C8-O9-C10 172°; C8-O9-C10-F11 177°  0.000
2          C4-C5-O6-C7 71°; C5-O6-C7-C8 -175°; O6-C7-C8-O9 74°; C7-C8-O9-C10 -173°; C8-O9-C10-F11 63°   0.028
3          C4-C5-O6-C7 69°; C5-O6-C7-C8 170°; O6-C7-C8-O9 -72°; C7-C8-O9-C10 174°; C8-O9-C10-F11 178°   0.028
4          C4-C5-O6-C7 -172°; C5-O6-C7-C8 -73°; O6-C7-C8-O9 77°; C7-C8-O9-C10 104°; C8-O9-C10-F11 64°   0.048
5          C4-C5-O6-C7 172°; C5-O6-C7-C8 -83°; O6-C7-C8-O9 -67°; C7-C8-O9-C10 168°; C8-O9-C10-F11 58°   0.061

**C[C@@]12CC[C@@H](Oc3ccccc3)C[C@@H]1CS[C@@H](Cl)C2**

conformer  shape                                 energy above the lowest (eV)
1          C4-C5-O6-C7 -163°; C5-O6-C7-C8 7°     0.000
2          C4-C5-O6-C7 -77°; C5-O6-C7-C8 175°    0.004
3          C4-C5-O6-C7 -73°; C5-O6-C7-C8 180°    0.037
4          C4-C5-O6-C7 -163°; C5-O6-C7-C8 -175°  0.057

**C[C@@]12CC[C@@H](Oc3ccccc3)C[C@@H]1CS[C@H](Cl)C2**

conformer  shape                                                                                                                                                                                          energy above the lowest (eV)
1          C4-C5-O6-C7 -76°; C5-O6-C7-C8 -7°; C1 on C2 axial; C19 on C2 equatorial; O6 on C5 equatorial; C15 on C14 axial; C1 on C2 equatorial; C3 on C2 axial; C13 on C14 equatorial; Cl18 on C17 axial  0.000
2          C4-C5-O6-C7 -163°; C5-O6-C7-C8 -1°                                                                                                                                                             0.133
3          C4-C5-O6-C7 -75°; C5-O6-C7-C8 -8°                                                                                                                                                              0.137
4          C4-C5-O6-C7 69°; C5-O6-C7-C8 95°; C1 on C2 axial; C19 on C2 equatorial; O6 on C5 equatorial; C15 on C14 axial; C1 on C2 equatorial; C3 on C2 axial; C13 on C14 equatorial; Cl18 on C17 axial   0.148

**C[C@@]12CC[C@@H](Oc3ccccc3)C[C@H]1CS[C@@H](Cl)C2**

conformer  shape                                                                                                                                                                                               energy above the lowest (eV)
1          C4-C5-O6-C7 -161°; C5-O6-C7-C8 4°; C1 on C2 axial; C19 on C2 equatorial; O6 on C5 equatorial; C15 on C14 equatorial; C1 on C2 axial; C3 on C2 equatorial; C13 on C14 equatorial; Cl18 on C17 axial  0.000
2          C4-C5-O6-C7 64°; C5-O6-C7-C8 92°; C1 on C2 axial; C19 on C2 equatorial; O6 on C5 equatorial; C15 on C14 equatorial; C1 on C2 axial; C3 on C2 equatorial; C13 on C14 equatorial; Cl18 on C17 axial   0.138
3          C4-C5-O6-C7 71°; C5-O6-C7-C8 174°; C1 on C2 axial; C19 on C2 equatorial; O6 on C5 equatorial; C15 on C14 equatorial; C1 on C2 axial; C3 on C2 equatorial; C13 on C14 equatorial; Cl18 on C17 axial  0.183

**C[C@@]12CC[C@@H](S(C)(=O)=O)[C@@H]1NC[C@@]2(F)S(N)(=O)=O**

conformer  shape                                                           energy above the lowest (eV)
1          C4-C5-S6-C7 -173°; C12-C13-S15-N16 -66°; C13-S15-N16-H34 129°   0.000
2          C4-C5-S6-C7 -179°; C12-C13-S15-N16 -67°; C13-S15-N16-H34 -102°  0.024
3          C4-C5-S6-C7 -67°; C12-C13-S15-N16 -66°; C13-S15-N16-H34 -100°   0.032
4          C4-C5-S6-C7 -180°; C12-C13-S15-N16 -71°; C13-S15-N16-H34 73°    0.034
5          C4-C5-S6-C7 -173°; C12-C13-S15-N16 178°; C13-S15-N16-H34 110°   0.044

**C[C@@]12CC[C@@H](S(C)(=O)=O)[C@@H]1NC[C@]2(F)S(N)(=O)=O**

conformer  shape                                                           energy above the lowest (eV)
1          C4-C5-S6-C7 -174°; C12-C13-S15-N16 69°; C13-S15-N16-H34 100°    0.000
2          C4-C5-S6-C7 -174°; C12-C13-S15-N16 76°; C13-S15-N16-H34 -71°    0.002
3          C4-C5-S6-C7 -174°; C12-C13-S15-N16 -178°; C13-S15-N16-H34 123°  0.058
4          C4-C5-S6-C7 -63°; C12-C13-S15-N16 68°; C13-S15-N16-H34 100°     0.065
5          C4-C5-S6-C7 -178°; C12-C13-S15-N16 -178°; C13-S15-N16-H34 117°  0.138